# Calculated vibrations of CC(C)/C(=N/O)c1nccnc1F, C8H10FN3O (isolated molecules, harmonic)

Vibrational wavenumbers, cm⁻¹: 24, 58, 80, 126, 170, 188, 210, 232, 252, 311, 332, 347, 419, 430, 470, 492, 522, 558, 588, 640, 703, 720, 815, 874, 884, 900, 937, 977, 980, 985, 1027, 1096, 1135, 1146, 1196, 1201, 1236, 1317, 1334, 1338, 1350, 1401, 1405, 1424, 1455, 1488, 1496, 1496, 1510, 1519, 1588, 1626, 1696, 3033, 3042, 3065, 3108, 3119, 3122, 3132, 3193, 3209, 3846
Zero-point energy: 112.3 kcal/mol
Entropy at 298.15 K (vibrations below 60 cm^-1 counted as 60): 459.4 J/(mol K)
Rotational constants (GHz): 1.096, 0.700, 0.596